Relaxed molecules, calculated positions (Å). Atoms in the order of the SMILES, hydrogens last

Positions:
C1 -1.038 3.099 -1.449
S2 0.337 2.781 -2.564
C3 0.091 1.001 -2.814
C4 0.184 0.235 -1.579
C5 0.243 -0.366 -0.532
C6 0.326 -1.077 0.704
C7 -0.423 -2.232 0.930
C8 -0.304 -2.880 2.151
N9 0.493 -2.466 3.141
C10 1.206 -1.360 2.915
C11 1.163 -0.635 1.732
H12 -0.943 2.502 -0.545
H13 -0.991 4.154 -1.189
H14 -1.989 2.893 -1.937
H15 0.867 0.694 -3.513
H16 -0.874 0.833 -3.291
H17 -1.085 -2.614 0.166
H18 -0.875 -3.778 2.345
H19 1.847 -1.035 3.725
H20 1.764 0.252 1.606

Bonds of each atom but hydrogen, with their lengths:
C1: S2 1.799, H12 1.087, H13 1.088, H14 1.089
S2: C1 1.799, C3 1.814
C3: S2 1.814, C4 1.456, H15 1.089, H16 1.089
C4: C3 1.456, C5 1.209
C5: C4 1.209, C6 1.428
C6: C5 1.428, C7 1.395, C11 1.397
C7: C6 1.395, C8 1.387, H17 1.081
C8: C7 1.387, N9 1.337, H18 1.082
N9: C8 1.337, C10 1.335
C10: N9 1.335, C11 1.388, H19 1.083
C11: C6 1.397, C10 1.388, H20 1.079

Triple bond: C4#C5
Aromatic bonds: C6:C7, C6:C11, C7:C8, C8:N9, N9:C10, C10:C11

SMILES: CSCC#Cc1ccncc1


Positions:
C1 2.280 3.527 -0.552
C2 1.675 2.692 0.070
C3 0.925 1.678 0.810
C4 -0.134 1.043 -0.006
C5 -0.768 0.875 -1.118
C6 -1.115 -0.097 -0.014
C7 -0.627 -1.510 -0.054
C8 0.476 -1.868 -0.719
C9 -1.456 -2.496 0.712
H10 2.814 4.263 -1.098
H11 0.478 2.123 1.701
H12 1.603 0.898 1.163
H13 -0.924 1.110 -2.153
H14 -2.061 0.029 0.508
H15 1.058 -1.142 -1.271
H16 0.813 -2.895 -0.728
H17 -2.481 -2.506 0.339
H18 -1.050 -3.503 0.640
H19 -1.507 -2.218 1.768

Bonds of each atom but hydrogen, with their lengths:
C1: C2 1.204, H10 1.061
C2: C1 1.204, C3 1.462
C3: C2 1.462, C4 1.480, H11 1.092, H12 1.092
C4: C3 1.480, C5 1.291, C6 1.504
C5: C4 1.291, C6 1.511, H13 1.073
C6: C4 1.504, C5 1.511, C7 1.495, H14 1.088
C7: C6 1.495, C8 1.337, C9 1.499
C8: C7 1.337, H15 1.082, H16 1.081
C9: C7 1.499, H17 1.091, H18 1.088, H19 1.093

Double bonds: C4=C5, C7=C8
Triple bond: C1#C2

SMILES: C#CCC1=C[C@H]1C(=C)C